Calculated positions (Å) and forces (eV/Å, ±0.009), one bond to hydrogen stretched or pressed. Atoms in the order of the SMILES, hydrogens last

| molecule | bond | relaxed length (Å) | length (Å) | force on H, away from its neighbour (eV/Å) | energy above the relaxed shape (eV) |
| --- | --- | --- | --- | --- | --- |
| O[C@H](Cc1ccccc1)[C@H](O)Cc1ccco1 | C5–H22 | 1.083 | 1.299 | -4.137 | 0.548 |

# O[C@H](Cc1ccccc1)[C@H](O)Cc1ccco1

Positions:
O1 -0.792 -0.922 1.258
C2 0.288 -0.647 0.370
C3 0.133 -1.401 -0.950
C4 -1.156 -1.042 -1.633
C5 -2.294 -1.836 -1.476
C6 -3.507 -1.467 -2.052
C7 -3.597 -0.298 -2.796
C8 -2.469 0.501 -2.962
C9 -1.262 0.132 -2.383
C10 1.546 -1.062 1.120
O11 1.467 -2.423 1.500
C12 1.799 -0.183 2.348
C13 1.999 1.246 2.005
C14 1.296 2.377 2.264
C15 1.988 3.449 1.610
C16 3.057 2.884 1.001
O17 3.083 1.541 1.227
H18 -1.613 -0.814 0.771
H19 0.335 0.428 0.167
H20 0.177 -2.470 -0.746
H21 0.981 -1.143 -1.588
H22 -2.209 -2.938 -0.793
H23 -4.377 -2.096 -1.921
H24 -4.537 -0.012 -3.246
H25 -2.531 1.409 -3.544
H26 -0.387 0.757 -2.515
H27 2.397 -0.982 0.442
H28 0.602 -2.534 1.908
H29 0.946 -0.260 3.021
H30 2.676 -0.578 2.862
H31 0.392 2.434 2.845
H32 1.726 4.491 1.598
H33 3.858 3.275 0.401

Forces:
O1 0.037 0.015 0.005
C2 -0.030 -0.013 -0.010
C3 0.041 0.040 0.014
C4 0.042 -0.230 0.145
C5 0.253 -3.100 1.913
C6 -0.078 -0.228 0.118
C7 0.078 0.028 0.008
C8 -0.020 0.015 -0.021
C9 -0.049 -0.027 0.010
C10 0.028 -0.026 -0.009
O11 -0.005 0.011 0.007
C12 0.007 0.006 -0.003
C13 0.008 0.017 -0.001
C14 -0.007 -0.014 0.002
C15 0.006 -0.031 0.004
C16 0.024 0.026 -0.023
O17 -0.026 -0.003 0.007
H18 -0.014 -0.018 -0.007
H19 0.002 0.018 -0.001
H20 -0.016 -0.013 -0.012
H21 0.000 0.001 0.001
H22 -0.263 3.515 -2.166
H23 0.015 0.017 -0.009
H24 -0.004 -0.010 0.003
H25 0.000 0.006 -0.001
H26 -0.001 -0.011 0.007
H27 -0.015 0.002 0.007
H28 0.005 -0.002 -0.007
H29 -0.002 0.001 0.007
H30 -0.009 0.001 -0.001
H31 0.006 0.004 -0.003
H32 -0.001 0.016 0.000
H33 -0.012 -0.013 0.016